A relaxed molecule: calculated positions (Å); atoms in no particular order

{"atoms": ["H", "O", "H", "H", "H", "H", "C", "Br", "N", "C", "H", "O", "C", "O", "O"],
 "positions": [[0.265, 0.244, -1.437], [0.537, 1.363, 0.296], [1.461, -0.098, 1.769], [1.283, 1.78, -0.145], [-1.345, -1.286, -0.3], [-1.16, -0.334, 1.202], [-1.087, -0.317, 0.12], [3.034, -0.323, -0.788], [-2.132, 0.636, -0.368], [0.277, 0.135, -0.353], [1.142, -1.877, -0.358], [-2.12, 0.904, -1.559], [1.326, -0.891, 0.056], [-2.932, 1.056, 0.449], [1.452, -0.996, 1.415]]}

Bonds of each atom but hydrogen, with their lengths:
O2: H4 0.962, C10 1.413
C7: H5 1.087, H6 1.085, N9 1.496, C10 1.513
Br8: C13 1.988
N9: C7 1.496, O12 1.221, O14 1.218
C10: H1 1.090, O2 1.413, C7 1.513, C13 1.523
O12: N9 1.221
C13: Br8 1.988, C10 1.523, H11 1.085, O15 1.369
O14: N9 1.218
O15: H3 0.965, C13 1.369

Double bond: N9=O12

SMILES: O=[N+]([O-])C[C@@H](O)[C@H](O)Br

Atoms in the order of the SMILES: O12, N9, O14, C7, C10, O2, C13, O15, Br8